Computed positions (Å), relaxed molecules. Atoms in the order of the SMILES, hydrogens last

OCC/C=C/[C@H](O)c1ccccc1

Double bond: C4=C5
Aromatic bonds: C8:C9, C8:C13, C9:C10, C10:C11, C11:C12, C12:C13

Angles: O1–C2–C3 112°, C2–C3–C4 110°, C3–C4–C5 124°, C4–C5–C6 125°, C5–C6–O7 109°, C5–C6–C8 110°, O7–C6–C8 112°, C6–C8–C9 121°, C6–C8–C13 120°, C9–C8–C13 119°, C8–C9–C10 121°, C9–C10–C11 120°, C10–C11–C12 120°, C11–C12–C13 120°, C8–C13–C12 120°

C6 [C@H]: H21, O7, C8 anticlockwise seen from C5
C4=C5 E: C3 and C6 on opposite sides

atom x y z
O1 2.443 -1.697 0.801
C2 3.481 -0.824 0.397
C3 3.146 -0.106 -0.906
C4 1.950 0.774 -0.724
C5 0.733 0.471 -1.177
C6 -0.502 1.281 -0.922
O7 -0.138 2.451 -0.207
C8 -1.522 0.456 -0.164
C9 -2.691 0.023 -0.780
C10 -3.610 -0.758 -0.083
C11 -3.363 -1.103 1.239
C12 -2.197 -0.666 1.864
C13 -1.281 0.107 1.166
H14 1.614 -1.215 0.724
H15 4.366 -1.445 0.270
H16 3.693 -0.088 1.179
H17 4.010 0.487 -1.211
H18 2.955 -0.851 -1.680
H19 2.074 1.675 -0.133
H20 0.580 -0.427 -1.767
H21 -0.943 1.555 -1.889
H22 -0.948 2.889 0.064
H23 -2.884 0.295 -1.810
H24 -4.514 -1.092 -0.572
H25 -4.073 -1.710 1.783
H26 -2.002 -0.934 2.893
H27 -0.374 0.451 1.646

O=C(/C=C(/O)c1ccc(Cl)cc1)CCCO

Double bonds: O1=C2, C3=C4
Aromatic bonds: C6:C7, C6:C12, C7:C8, C8:C9, C9:C11, C11:C12

Angles: O1–C2–C3 123°, O1–C2–C13 122°, C3–C2–C13 115°, C2–C3–C4 124°, C3–C4–O5 118°, C3–C4–C6 127°, O5–C4–C6 115°, C4–C6–C7 120°, C4–C6–C12 121°, C7–C6–C12 119°, C6–C7–C8 121°, C7–C8–C9 119°, C8–C9–Cl10 119°, C8–C9–C11 121°, Cl10–C9–C11 119°, C9–C11–C12 119°, C6–C12–C11 120°, C2–C13–C14 114°, C13–C14–C15 113°, C14–C15–O16 113°

C3=C4 E: C2 and O5 on opposite sides

atom x y z
O1 -0.820 1.097 0.242
C2 0.161 1.462 -0.388
C3 1.539 1.194 0.036
C4 1.896 0.208 0.879
O5 3.196 0.151 1.271
C6 1.029 -0.862 1.412
C7 1.040 -1.141 2.778
C8 0.267 -2.173 3.297
C9 -0.507 -2.933 2.432
Cl10 -1.466 -4.223 3.067
C11 -0.523 -2.677 1.065
C12 0.245 -1.642 0.559
C13 0.029 2.265 -1.668
C14 -1.380 2.279 -2.238
C15 -1.736 0.994 -2.969
O16 -1.517 -0.171 -2.189
H17 2.325 1.818 -0.368
H18 3.346 -0.694 1.706
H19 1.632 -0.531 3.448
H20 0.258 -2.382 4.356
H21 -1.131 -3.285 0.411
H22 0.230 -1.432 -0.502
H23 0.363 3.279 -1.431
H24 0.744 1.872 -2.395
H25 -1.486 3.108 -2.941
H26 -2.092 2.451 -1.428
H27 -1.107 0.884 -3.854
H28 -2.776 1.041 -3.303
H29 -1.759 0.044 -1.282

Oc1cc(-c2ccc(C(F)(F)F)cc2)no1

Aromatic bonds: C2:C3, C2:O16, C3:C4, C4:N15, C5:C6, C5:C14, C6:C7, C7:C8, C8:C13, C13:C14, N15:O16

Angles: O1–C2–C3 131°, O1–C2–O16 117°, C3–C2–O16 112°, C2–C3–C4 103°, C3–C4–C5 128°, C3–C4–N15 112°, C5–C4–N15 119°, C4–C5–C6 120°, C4–C5–C14 120°, C6–C5–C14 119°, C5–C6–C7 120°, C6–C7–C8 120°, C7–C8–C9 120°, C7–C8–C13 120°, C9–C8–C13 120°, C8–C9–F10 112°, C8–C9–F11 112°, C8–C9–F12 112°, F10–C9–F11 107°, F10–C9–F12 107°, F11–C9–F12 107°, C8–C13–C14 120°, C5–C14–C13 120°, C4–N15–O16 105°, C2–O16–N15 108°

atom x y z
O1 -0.307 -5.192 0.080
C2 0.071 -3.918 0.062
C3 -0.655 -2.775 0.033
C4 0.353 -1.769 0.030
C5 0.183 -0.310 0.005
C6 1.300 0.529 0.051
C7 1.142 1.904 0.035
C8 -0.136 2.453 -0.020
C9 -0.306 3.943 -0.079
F10 0.681 4.583 0.556
F11 -0.310 4.391 -1.343
F12 -1.459 4.335 0.474
C13 -1.253 1.631 -0.069
C14 -1.091 0.251 -0.056
N15 1.565 -2.277 0.054
O16 1.380 -3.671 0.075
H17 0.480 -5.747 0.111
H18 -1.722 -2.681 0.020
H19 2.286 0.091 0.103
H20 2.006 2.551 0.077
H21 -2.242 2.063 -0.109
H22 -1.964 -0.384 -0.091